# Electron affinities of radicals, calculated (gas phase, 298.15 K, ±2 kJ/mol)

radical: anion, electron affinity (kJ/mol)
- COC(=O)CC(=O)N(C)[CH]C=O: COC(=O)CC(=O)N(C)[CH-]C=O, 224
- COC(=O)[CH]C(=O)N(C)CC=O: COC(=O)[CH-]C(=O)N(C)CC=O, 257